# Electron affinities of radicals (computed, gas phase, 298.15 K, ±0.5 kcal/mol)

radical: anion; electron affinity (kcal/mol)
CC(=O)OCC(=O)NC[NH]: CC(=O)OCC(=O)NC[NH-]; 37.0
CC(=O)O[CH]C(=O)NCN: CC(=O)O[CH-]C(=O)NCN; 39.3
CC(=O)O[CH]C(=O)NCF: CC(=O)O[CH-]C(=O)NCF; 45.2
CC(=O)O[CH]C(=O)NCCO: CC(=O)O[CH-]C(=O)NCCO; 45.8
[CH2]C(=O)OCC(=O)NCN: [CH2-]C(=O)OCC(=O)NCN; 56.5
CC(=O)OCC(=O)NCC[O]: CC(=O)OCC(=O)NCC[O-]; 57.2
[CH2]C(=O)OCC(=O)NCF: [CH2-]C(=O)OCC(=O)NCF; 59.0
[CH2]C(=O)OCC(=O)NCCO: [CH2-]C(=O)OCC(=O)NCCO; 59.8
CC(=O)OCC(=O)[N]CN: CC(=O)OCC(=O)[N-]CN; 71.8
CC(=O)OCC(=O)[N]CCO: CC(=O)OCC(=O)[N-]CCO; 76.0
CC(=O)OCC(=O)[N]CF: CC(=O)OCC(=O)[N-]CF; 76.9